Geometry, calculated (isolated molecules, Å, at the energy minimum)

36
C13H22O
H 0.44 -1.72 3.03
H -0.19 0.21 2.08
H -3.46 0.12 -3.38
H 1.15 1.55 -1.73
H -1.22 2.13 -1.14
C -1.87 0.14 -0.87
H -3.58 1.80 -2.82
C 0.72 0.84 0.26
H -2.41 -0.46 1.13
H -2.02 1.25 0.94
C 2.54 0.02 1.94
H 3.59 0.26 2.14
H 1.96 0.56 2.69
H 2.93 -1.98 1.31
C 2.19 0.51 0.53
C -3.02 0.87 -2.72
C -1.73 0.24 0.63
H 0.53 1.86 0.61
H 2.77 1.40 0.30
H 0.73 -0.15 -1.67
H -1.32 1.96 -3.58
H -0.86 -2.14 0.95
C 0.48 0.83 -1.26
C 0.93 -2.02 2.11
C -0.28 -0.06 1.03
C -0.97 1.15 -1.56
C 0.07 -1.55 0.94
H -1.09 0.21 -3.49
H 2.84 -1.80 3.05
O -3.17 0.44 -1.35
H -1.57 -0.87 -1.20
C -1.52 1.07 -2.97
H 0.97 -3.11 2.12
H 0.56 -1.79 -0.01
H 2.51 -0.26 -0.17
C 2.37 -1.49 2.11
SMILES: C1CC[C@H]2C[C@H]3CCO[C@@H]3C[C@H]2CC1

43
C15H26OS
H 3.81 -1.83 -0.50
H -4.42 1.14 -2.64
H 0.59 -1.93 2.70
C 3.41 0.26 -0.80
C -1.79 1.14 0.34
C -3.12 1.92 0.24
H -1.07 -0.51 3.31
H 0.78 0.77 0.19
H 2.08 -1.04 -1.86
H -0.06 0.61 2.44
H 4.04 0.48 -1.67
H -3.19 2.65 1.04
C 0.12 -1.45 1.83
H -2.39 -0.50 -2.64
H 4.21 -0.23 2.04
H -3.33 -0.40 -1.18
C 1.27 -1.13 0.89
H -2.45 -0.78 1.12
C 3.60 -0.91 1.46
H -1.02 1.86 0.63
C -0.42 -0.60 -0.96
C -2.66 0.16 -1.82
O 2.27 -0.47 1.66
H -0.21 -0.93 -1.98
H 5.13 -0.80 -0.01
C -1.95 0.13 1.49
H -2.90 1.69 -3.33
H 3.38 1.17 -0.19
H 1.70 0.66 -2.05
H -0.92 1.36 -1.60
C -1.41 0.56 -1.04
C 2.01 -0.09 -1.32
C 0.90 -0.21 -0.27
H 1.68 -2.08 0.51
C -0.71 -0.26 2.31
H -2.65 0.58 2.20
H -3.96 1.24 0.36
H -0.53 -2.20 1.39
C 4.04 -0.88 -0.00
C -3.38 1.38 -2.41
H -0.89 -1.45 -0.46
H 3.73 -1.92 1.87
S -3.32 2.82 -1.30
SMILES: C1CC[C@H]2C[C@H]3CCSC[C@H]3CCC[C@@H]2OC1

43
C15H26OS
H 2.17 -0.76 2.40
C 3.43 -2.28 0.49
H -2.43 2.11 -4.03
H 0.25 -3.05 1.98
C -0.91 2.59 -2.58
C 0.97 0.72 0.14
H -2.92 0.26 1.11
C 2.79 -1.02 -0.09
H -3.06 2.65 -2.48
H 4.16 -2.70 -0.20
H 3.42 -0.16 0.17
C -1.83 0.29 1.10
C 1.36 -0.74 0.43
C 1.27 -2.67 2.06
C -2.28 2.04 -2.95
H 0.23 0.49 2.88
C -1.46 0.12 -0.38
C -1.32 -0.77 2.08
H -0.16 2.15 -3.24
S 2.21 -3.57 0.80
H -3.47 0.25 -2.89
H -1.55 1.29 1.44
H -1.32 -0.96 -0.57
H 3.94 -2.06 1.42
C -0.48 2.35 -1.14
H -1.74 -0.06 -2.86
H 2.76 -1.08 -1.18
H 0.13 0.40 -1.78
C -0.20 0.87 -0.84
H -0.90 3.67 -2.79
H 0.09 -1.06 3.67
C 0.08 -0.57 2.69
H -1.40 -1.75 1.61
H 0.69 -1.40 -0.12
H -2.02 -0.78 2.91
H 0.43 2.92 -0.95
C 1.27 -1.14 1.91
C -2.52 0.61 -2.50
H 1.82 1.24 -0.30
H 1.64 -2.94 3.05
H 0.73 1.25 1.06
H -1.24 2.73 -0.45
O -2.62 0.54 -1.08
SMILES: C1CC[C@H]2C[C@H]3CCSC[C@@H]3CCC[C@H]2OC1

35
C12H21NS
H -1.67 -0.59 0.50
H 0.41 -2.50 -0.62
H 1.97 1.48 2.34
H 1.20 0.70 -2.26
H 1.85 -0.71 -1.41
C 0.98 -0.04 -1.49
H -0.95 -1.92 1.40
H 1.28 -0.93 1.14
N -1.16 -2.86 -2.76
C -0.77 -1.20 0.60
H -1.95 -2.83 -3.37
C 0.45 3.25 0.75
H -0.51 -1.22 -3.96
H -0.03 4.21 0.54
H 1.74 1.15 0.12
H 0.79 -2.15 -3.22
H -2.55 -2.25 -1.24
C -0.22 -1.75 -3.06
C 0.40 -0.29 0.99
C -1.58 -2.75 -1.35
C -0.24 -0.87 -1.82
H 0.94 3.76 2.75
H 0.14 -0.35 3.10
H -1.12 -0.21 -1.87
S -0.38 2.06 -0.33
C -0.49 -1.89 -0.72
H -1.66 -3.74 -0.89
H 1.49 3.33 0.41
C 0.08 0.41 2.31
H 1.02 1.65 3.78
C 0.39 2.96 2.24
H -0.96 0.74 2.28
C 0.95 1.61 2.70
C 0.79 0.67 -0.14
H -0.65 3.03 2.57
SMILES: C1CC[C@H]2C[C@H]3CNC[C@@H]3C[C@H]2SC1

34
C11H20N2O
C 0.65 0.26 -3.33
C 2.41 -0.48 -1.96
H -0.21 -0.09 -3.89
H -1.09 0.61 3.98
O -0.56 -0.33 -1.38
H 1.15 -1.66 -3.04
H 1.08 1.12 -3.86
H 2.31 -0.14 0.65
C 0.30 0.67 -1.91
H 2.02 1.58 0.70
H -1.32 1.66 2.60
H -2.33 -1.19 2.97
H -0.37 1.26 0.55
C -0.31 -0.77 -0.04
H 3.44 -0.21 -2.20
C 1.69 0.69 -1.26
N 1.65 -0.80 -3.19
H -3.28 0.29 2.86
H -2.54 0.50 0.43
H 0.35 -0.89 2.52
H -0.19 1.65 -1.86
N -1.49 -1.36 0.51
H -3.50 -0.92 0.81
C 0.17 0.16 2.29
H 0.44 -1.57 -0.08
C -1.16 0.62 2.89
C -2.38 -0.21 2.49
C 0.24 0.38 0.79
H 2.45 -1.36 -1.32
H 0.97 0.73 2.76
H -1.87 -2.02 -0.16
C -2.53 -0.45 0.99
H 2.16 1.62 -1.58
C 1.65 0.65 0.28
SMILES: C1CC[C@H]2C[C@H]3CNC[C@H]3O[C@@H]2NC1

38
C13H23NO
C 0.98 0.94 -1.52
H 0.78 1.27 0.82
H 3.58 0.30 1.47
H 0.31 -1.58 3.08
C 2.76 1.01 1.57
H -3.11 0.57 -3.62
H -2.17 -0.91 -3.55
C -3.15 -0.43 -1.70
H -3.49 0.46 -1.17
H 0.62 1.91 -1.17
H -4.04 -1.03 -1.93
H 1.56 1.90 3.11
C -0.22 0.02 -1.74
C -0.92 -0.47 -0.45
H 3.16 1.38 3.66
C 1.59 0.53 0.72
C -2.44 -0.02 -2.98
C 1.08 -0.81 1.23
H 0.12 -0.87 -2.27
H -1.20 0.41 0.15
H -2.71 -1.51 0.12
H -1.93 -2.15 -1.31
C -2.20 -1.22 -0.81
C 0.66 -0.63 2.68
H 0.42 -2.11 -0.35
H -0.67 -2.02 1.01
H 1.56 -0.14 4.45
H -1.49 1.71 -2.15
C -0.03 -1.41 0.36
C -1.19 0.78 -2.65
H 3.10 1.98 1.21
C 2.32 1.10 3.02
H 1.93 -1.49 1.23
H 1.48 1.09 -2.48
H -0.67 1.07 -3.57
N 1.81 -0.19 3.47
H -0.18 0.08 2.73
O 1.98 0.46 -0.64
SMILES: C1CC[C@H]2C[C@@H]3CNCC[C@H]3OC[C@@H]2C1